Calculated conformers of CC(=O)C/C=C\C=C\OC(F)(F)F (isolated molecules, atoms numbered as in the SMILES, hydrogens last, from a machine-learned potential, ±0.1 kcal/mol)

conformer	shape	ΔE (kcal/mol)
1	C1-C2-C4-C5 -83°; C2-C4-C5-C6 107°; C5-C6-C7-C8 -179°; C7-C8-O9-C10 175°; C8-O9-C10-F11 -60°	0.00
2	C1-C2-C4-C5 71°; C2-C4-C5-C6 75°; C5-C6-C7-C8 179°; C7-C8-O9-C10 -180°; C8-O9-C10-F11 60°	0.10
3	C1-C2-C4-C5 74°; C2-C4-C5-C6 76°; C5-C6-C7-C8 179°; C7-C8-O9-C10 -170°; C8-O9-C10-F11 179°	0.11
4	C1-C2-C4-C5 -170°; C2-C4-C5-C6 133°; C5-C6-C7-C8 -179°; C7-C8-O9-C10 -175°; C8-O9-C10-F11 59°	0.31
5	C1-C2-C4-C5 -83°; C2-C4-C5-C6 106°; C5-C6-C7-C8 179°; C7-C8-O9-C10 -2°; C8-O9-C10-F11 61°	1.04